Calculated effects of one substituent (gas phase, 298.15 K, ±0.5 kcal/mol)

**Bond dissociation enthalpy**

substituent,molecule,product,bond dissociation enthalpy (kcal/mol)
trifluoromethyl,FC(F)(F)C1CN(Cc2ccccc2)CCO1,FC(F)(F)C1CN(Cc2ccccc2)C[CH]O1 + [H],95.8
acetamido,CC(=O)NC1CN(Cc2ccccc2)CCO1,CC(=O)NC1CN(Cc2ccccc2)C[CH]O1 + [H],96.2
hydroxy,OC1CN(Cc2ccccc2)CCO1,OC1CN(Cc2ccccc2)C[CH]O1 + [H],96.6
dimethylamino,CN(C)C1CN(Cc2ccccc2)CCO1,CN(C)C1CN(Cc2ccccc2)C[CH]O1 + [H],96.8
tert-butyl,CC(C)(C)C1CN(Cc2ccccc2)CCO1,CC(C)(C)C1CN(Cc2ccccc2)C[CH]O1 + [H],96.8
methyl,CC1CN(Cc2ccccc2)CCO1,CC1CN(Cc2ccccc2)C[CH]O1 + [H],97.0
amino,NC1CN(Cc2ccccc2)CCO1,NC1CN(Cc2ccccc2)C[CH]O1 + [H],97.0
cyclopropyl,c1ccc(CN2CCOC(C3CC3)C2)cc1,[CH]1CN(Cc2ccccc2)CC(C2CC2)O1 + [H],97.0
H,c1ccc(CN2CCOCC2)cc1,[CH]1CN(Cc2ccccc2)CCO1 + [H],97.1
ethyl,CCC1CN(Cc2ccccc2)CCO1,CCC1CN(Cc2ccccc2)C[CH]O1 + [H],97.1
methoxy,COC1CN(Cc2ccccc2)CCO1,COC1CN(Cc2ccccc2)C[CH]O1 + [H],97.1
vinyl,C=CC1CN(Cc2ccccc2)CCO1,C=CC1CN(Cc2ccccc2)C[CH]O1 + [H],97.2
isopropyl,CC(C)C1CN(Cc2ccccc2)CCO1,CC(C)C1CN(Cc2ccccc2)C[CH]O1 + [H],97.2
methylthio,CSC1CN(Cc2ccccc2)CCO1,CSC1CN(Cc2ccccc2)C[CH]O1 + [H],97.5
hydroxymethyl,OCC1CN(Cc2ccccc2)CCO1,OCC1CN(Cc2ccccc2)C[CH]O1 + [H],97.6
acetyl,CC(=O)C1CN(Cc2ccccc2)CCO1,CC(=O)C1CN(Cc2ccccc2)C[CH]O1 + [H],97.6
aminomethyl,NCC1CN(Cc2ccccc2)CCO1,NCC1CN(Cc2ccccc2)C[CH]O1 + [H],97.7
acetoxy,CC(=O)OC1CN(Cc2ccccc2)CCO1,CC(=O)OC1CN(Cc2ccccc2)C[CH]O1 + [H],97.7
methylsulfonyl,CS(=O)(=O)C1CN(Cc2ccccc2)CCO1,CS(=O)(=O)C1CN(Cc2ccccc2)C[CH]O1 + [H],97.9
carbamoyl,NC(=O)C1CN(Cc2ccccc2)CCO1,NC(=O)C1CN(Cc2ccccc2)C[CH]O1 + [H],97.9
methoxycarbonyl,COC(=O)C1CN(Cc2ccccc2)CCO1,COC(=O)C1CN(Cc2ccccc2)C[CH]O1 + [H],98.1
ethynyl,C#CC1CN(Cc2ccccc2)CCO1,C#CC1CN(Cc2ccccc2)C[CH]O1 + [H],98.2
cyano,N#CC1CN(Cc2ccccc2)CCO1,N#CC1CN(Cc2ccccc2)C[CH]O1 + [H],98.5
mercapto,SC1CN(Cc2ccccc2)CCO1,SC1CN(Cc2ccccc2)C[CH]O1 + [H],98.6
fluoro,FC1CN(Cc2ccccc2)CCO1,FC1CN(Cc2ccccc2)C[CH]O1 + [H],98.8
bromo,BrC1CN(Cc2ccccc2)CCO1,BrC1CN(Cc2ccccc2)C[CH]O1 + [H],98.9
nitro,O=[N+]([O-])C1CN(Cc2ccccc2)CCO1,O=[N+]([O-])C1CN(Cc2ccccc2)C[CH]O1 + [H],98.9
carboxy,O=C(O)C1CN(Cc2ccccc2)CCO1,O=C(O)C1CN(Cc2ccccc2)C[CH]O1 + [H],99.2
chloro,ClC1CN(Cc2ccccc2)CCO1,ClC1CN(Cc2ccccc2)C[CH]O1 + [H],99.6
formyl,O=CC1CN(Cc2ccccc2)CCO1,O=CC1CN(Cc2ccccc2)C[CH]O1 + [H],99.7

**Deprotonation enthalpy**

substituent,molecule,product,deprotonation enthalpy (kcal/mol)
formyl,NCCNC(=O)NCC=O,NCCNC(=O)N[CH-]C=O,344.5
nitro,NCCNC(=O)NC[N+](=O)[O-],NCCNC(=O)N[CH-][N+](=O)[O-],345.9
acetyl,CC(=O)CNC(=O)NCCN,CC(=O)[CH-]NC(=O)NCCN,346.8
carbamoyl,NCCNC(=O)NCC(N)=O,NCCNC(=O)N[CH-]C(N)=O,357.2
methylsulfonyl,CS(=O)(=O)CNC(=O)NCCN,CS(=O)(=O)[CH-]NC(=O)NCCN,357.3
methoxycarbonyl,COC(=O)CNC(=O)NCCN,COC(=O)[CH-]NC(=O)NCCN,357.6
cyano,N#CCNC(=O)NCCN,N#C[CH-]NC(=O)NCCN,360.0
carboxy,NCCNC(=O)NCC(=O)O,NCCNC(=O)N[CH-]C(=O)O,362.1

substituent,molecule,product,deprotonation enthalpy (kcal/mol)
nitro,O=[N+]([O-])C1CCN(Br)CC1,O=[N+]([O-])[C-]1CCN(Br)CC1,349.4
formyl,O=CC1CCN(Br)CC1,O=C[C-]1CCN(Br)CC1,354.3
acetyl,CC(=O)C1CCN(Br)CC1,CC(=O)[C-]1CCN(Br)CC1,360.2
carboxy,O=C(O)C1CCN(Br)CC1,O=C(O)[C-]1CCN(Br)CC1,360.7
methylsulfonyl,CS(=O)(=O)C1CCN(Br)CC1,CS(=O)(=O)[C-]1CCN(Br)CC1,361.5
methoxycarbonyl,COC(=O)C1CCN(Br)CC1,COC(=O)[C-]1CCN(Br)CC1,363.7
cyano,N#CC1CCN(Br)CC1,N#C[C-]1CCN(Br)CC1,366.1
carbamoyl,NC(=O)C1CCN(Br)CC1,NC(=O)[C-]1CCN(Br)CC1,367.2